## Computed conformers of N#Cc1ccc2cccc(NS(=O)(=O)c3ccncc3)c2c1 (isolated molecules, atoms numbered as in the SMILES, hydrogens last, machine-learned potential, ±0.1 kcal/mol)

conformer  shape                                                          ΔE (kcal/mol)
1          C9-C10-N11-S12 77°; C10-N11-S12-O13 173°; N11-S12-C15-C16 91°  0.00
2          C9-C10-N11-S12 95°; C10-N11-S12-O13 56°; N11-S12-C15-C16 90°   1.25